Computed enthalpies of homolysis (isolated molecules, 298.15 K, ±0.02 eV)

C#CCN=CCS:

bond	radicals formed	enthalpy of homolysis (eV)
C-C	[C]#C + [CH2]N=CCS	4.789
C-N	C#C[CH2] + [N]=CCS	2.709
C-C	[CH]=NCC#C + [CH2]S	3.680
C-S	C#CCN=C[CH2] + [SH]	2.782
C-H	[C]#CCN=CCS + [H]	5.787
C-H	C#C[CH]N=CCS + [H]	3.455
C-H	C#CCN=[C]CS + [H]	4.293
C-H	C#CCN=C[CH]S + [H]	3.614
S-H	C#CCN=CC[S] + [H]	3.808

O=Cc1ncc(C(=O)O)cn1:

bond	radicals formed	enthalpy of homolysis (eV)
C-C	[CH]=O + O=C(O)c1cn[c]nc1	3.943
C-C	O=Cc1nc[c]cn1 + O=[C]O	4.609
C-O	O=[C]c1cnc(C=O)nc1 + [OH]	4.798
C-H	O=[C]c1ncc(C(=O)O)cn1 + [H]	3.937
C-H	O=Cc1n[c]c(C(=O)O)cn1 + [H]	4.683
O-H	[O]C(=O)c1cnc(C=O)nc1 + [H]	4.850

CC(=O)NC1CCN(N)CC1:

bond	radicals formed	enthalpy of homolysis (eV)
C-C	[CH3] + NN1CCC(N[C]=O)CC1	3.826
C-N	C[C]=O + [NH]C1CCN(N)CC1	4.218
C-N	CC([NH])=O + NN1CC[CH]CC1	4.196
N-N	CC(=O)NC1CC[N]CC1 + [NH2]	2.807
C-H	[CH2]C(=O)NC1CCN(N)CC1 + [H]	4.268
N-H	CC(=O)[N]C1CCN(N)CC1 + [H]	4.661
C-H	CC(=O)N[C]1CCN(N)CC1 + [H]	4.130
C-H	CC(=O)NC1[CH]CN(N)CC1 + [H]	4.369
C-H	CC(=O)NC1C[CH]N(N)CC1 + [H]	4.028
N-H	CC(=O)NC1CCN([NH])CC1 + [H]	3.542